Computed bonds broken and formed (isolated molecules, 298.15 K, bond dissociation enthalpies in kJ/mol, ±2 kJ/mol)

C=CC(CC#N)N=C=O + bromine (BrBr) → N#CCBr + C=CC(Br)N=C=O; broken C-C in C=CC(CC#N)N=C=O 263.0, Br-Br in bromine (BrBr) 192.5; formed C-Br in N#CCBr 242.7, C-Br in C=CC(Br)N=C=O 209.4; ΔH 455.5 - 452.1 = 3.4 kJ/mol

C=CC(CC(=O)O)N=C=O + hydrogen ([H][H]) → ethylene (C=C) + O=C=NCCC(=O)O; broken C-C in C=CC(CC(=O)O)N=C=O 394.2, H-H in hydrogen ([H][H]) 435.4; formed C-H in ethylene (C=C) 462.1, C-H in O=C=NCCC(=O)O 393.8; ΔH 829.6 - 855.9 = -26.3 kJ/mol